Reaction energies (calculated, isolated molecules, 298.15 K, machine-learned potential, ±0.7 kcal/mol):

reaction	reaction enthalpy (kcal/mol)
NC(Nc1ccc(F)cc1)C(=O)O + ClCl = NC(Nc1ccc(F)cc1Cl)C(=O)O + Cl	-29.6
NC(Nc1ccc(F)cc1)C(=O)O + CO = COC(=O)C(N)Nc1ccc(F)cc1 + O	-5.4
NC(Nc1ccc(F)cc1)C(=O)O + CN = CNC(=O)C(N)Nc1ccc(F)cc1 + O	-11.4
NC(Nc1ccc(F)cc1)C(=O)O + O[N+](=O)[O-] = NC(Nc1ccc(F)c([N+](=O)[O-])c1)C(=O)O + O	-25.3
NC(S)C(=O)O + C = CC(N)S + O=CO	6.7
NC(S)C(=O)O + C = CC(=O)O + NCS	2.4
NC(S)C(=O)O + ClCl = NC(S)(Cl)C(=O)O + Cl	-27.6
NC(S)C(=O)O + CO = COC(=O)C(N)S + O	-5.5
NCNC([SiH3])C(=O)O + ClCl = NC(Cl)NC([SiH3])C(=O)O + Cl	-36.0
NCNC([SiH3])C(=O)O + CO = COC(=O)C([SiH3])NCN + O	-5.1
NCNC([SiH3])C(=O)O + C = CC(=O)O + NCNC[SiH3]	5.3
NCNC([SiH3])C(=O)O + C = CC([SiH3])NCN + O=CO	12.5
NNC(F)C(=O)O + C = CC(F)NN + O=CO	1.1
NNC(F)C(=O)O + C = CC(=O)O + NNCF	-0.8
NNC(F)C(=O)O = NNCF + O=C=O	-9.8
NNC(F)C(=O)O + ClCl = NNC(F)(Cl)C(=O)O + Cl	-29.3
Nc1ccc(C(NC2CO2)C(=O)O)cc1 + CO = COC(=O)C(NC1CO1)c1ccc(N)cc1 + O	-5.2
Nc1ccc(C(NC2CO2)C(=O)O)cc1 + O[N+](=O)[O-] = Nc1ccc(C(NC2CO2)C(=O)O)cc1[N+](=O)[O-] + O	-30.8
Nc1ccc(C(NC2CO2)C(=O)O)cc1 = Nc1ccc(CNC2CO2)cc1 + O=C=O	-5.9
Nc1ccc(C(NC2CO2)C(=O)O)cc1 + ClCl = Nc1ccc(C(NC2OC2Cl)C(=O)O)cc1 + Cl	-31.0
Nc1ccc(C(NCCl)C(=O)O)cc1 + ClCl = Nc1ccc(C(Cl)(NCCl)C(=O)O)cc1 + Cl	-27.1
Nc1ccc(C(NCCl)C(=O)O)cc1 + CN = CNC(=O)C(NCCl)c1ccc(N)cc1 + O	-11.3
Nc1ccc(C(NCCl)C(=O)O)cc1 + ClCl = Nc1ccc(C(NC(Cl)Cl)C(=O)O)cc1 + Cl	-26.3
Nc1ccc(C(NCCl)C(=O)O)cc1 + CO = COC(=O)C(NCCl)c1ccc(N)cc1 + O	-6.6
O=C(O)C(CF)NCCO + ClCl = O=C(O)C(NCCO)C(F)Cl + Cl	-28.8
O=C(O)C(CF)NCCO + CN = CNC(=O)C(CF)NCCO + O	-9.2
O=C(O)C(CF)NCCO = C=CNC(CF)C(=O)O + O	4.2
O=C(O)C(CF)NCCO = O=CCNC(CF)C(=O)O + [H][H]	18.8
O=C(O)C(CF)N[N+](=O)[O-] = O=[N+]([O-])NCCF + O=C=O	-8.5
O=C(O)C(CF)N[N+](=O)[O-] + C = CC(=O)O + O=[N+]([O-])NCCF	0.6
O=C(O)C(CF)N[N+](=O)[O-] + ClCl = O=C(O)C(N[N+](=O)[O-])C(F)Cl + Cl	-27.5
O=C(O)C(CF)N[N+](=O)[O-] + ClCl = O=C(O)C(Cl)(CF)N[N+](=O)[O-] + Cl	-22.0
O=C(O)C(Cc1ccccc1)NCl + CO = COC(=O)C(Cc1ccccc1)NCl + O	-5.9
O=C(O)C(Cc1ccccc1)NCl + CN = CNC(=O)C(Cc1ccccc1)NCl + O	-8.5
O=C(O)C(Cc1ccccc1)NCl + O[N+](=O)[O-] = O=C(O)C(Cc1ccc([N+](=O)[O-])cc1)NCl + O	-30.4
O=C(O)C(Cc1ccccc1)NCl = ClNCCc1ccccc1 + O=C=O	-7.4
O=C(O)C(Cl)NC(F)F + C = CC(Cl)NC(F)F + O=CO	2.5
O=C(O)C(Cl)NC(F)F = FC(F)NCCl + O=C=O	-9.5
O=C(O)C(Cl)NC(F)F + C = CC(=O)O + FC(F)NCCl	-0.4
O=C(O)C(Cl)NC(F)F + O = O=C(O)C(O)NC(F)F + Cl	0.7
O=C(O)C(F)Nc1ccc(Cl)cc1 + CO = COC(=O)C(F)Nc1ccc(Cl)cc1 + O	-5.8
O=C(O)C(F)Nc1ccc(Cl)cc1 + CN = CNC(=O)C(F)Nc1ccc(Cl)cc1 + O	-11.3
O=C(O)C(F)Nc1ccc(Cl)cc1 + O[N+](=O)[O-] = O=C(O)C(F)Nc1ccc(Cl)cc1[N+](=O)[O-] + O	-28.4
O=C(O)C(F)Nc1ccc(Cl)cc1 + O[N+](=O)[O-] = O=C(O)C(F)Nc1ccc(Cl)c([N+](=O)[O-])c1 + O	-23.2
O=C(O)C(F)Nc1ccccc1 + ClCl = O=C(O)C(F)Nc1ccc(Cl)cc1 + Cl	-29.0
O=C(O)C(F)Nc1ccccc1 + ClCl = O=C(O)C(F)(Cl)Nc1ccccc1 + Cl	-27.5
O=C(O)C(F)Nc1ccccc1 + ClCl = O=C(O)C(F)Nc1ccccc1Cl + Cl	-29.8
O=C(O)C(F)Nc1ccccc1 + C = CC(F)Nc1ccccc1 + O=CO	2.3